Calculated enthalpies of isomers (gas phase, 298.15 K):

**C9H15N5O5 (±0.3 kcal/mol)**

| isomer | ΔH relative to the lowest isomer listed (kcal/mol) |
| --- | --- |
| CCO[C@@H](COC)C(=O)Nc1nonc1N/C=N\O | 0.0 |
| CCO[C@@H](COC)C(=O)Nc1nonc1N/C=N/O | 3.3 |

**C12H16O2 (±0.2 kcal/mol)**

| isomer | ΔH relative to the lowest isomer listed (kcal/mol) |
| --- | --- |
| CC(C)/C=C\OCOc1ccccc1 | 0.0 |
| CC(C)/C=C/OCOc1ccccc1 | 1.4 |

**C12H11NO2S (±0.7 kcal/mol)**

| isomer | ΔH relative to the lowest isomer listed (kcal/mol) |
| --- | --- |
| COC(=O)c1nc(Cc2ccccc2)cs1 | 0.0 |
| CS(=O)(=O)c1ccnc(-c2ccccc2)c1 | 11.0 |

**C9H15NO2S (±0.2 kcal/mol)**

| isomer | ΔH relative to the lowest isomer listed (kcal/mol) |
| --- | --- |
| C[C@@]12CO[C@]1(C=O)CCCSCN2 | 0.0 |
| C[C@@]12CO[C@@]1(C=O)CCCSCN2 | 0.1 |

**C8H17NO2S (±0.5 kcal/mol)**

| isomer | ΔH relative to the lowest isomer listed (kcal/mol) |
| --- | --- |
| CSCOC(=O)NCC(C)(C)C | 0.0 |
| CC[C@@H]1CCC[C@H](S(C)(=O)=O)N1 | 17.1 |
| C=CCS(=O)(=O)NCC(C)(C)C | 28.9 |
| C=CCNS(=O)(=O)CC(C)(C)C | 32.4 |
| CC(C)CNS(=O)(=O)CC1CC1 | 37.6 |
| CC(C)CS(=O)(=O)NCC1CC1 | 38.0 |

**C9H12N6O4S2 (±0.3 kcal/mol)**

| isomer | ΔH relative to the lowest isomer listed (kcal/mol) |
| --- | --- |
| CSc1cn[nH]c1N(C(=O)C/C=N/O)/C(S)=N/O/C=N\O | 0.0 |
| CSc1cn[nH]c1N(C(=O)C/C=N/O)/C(S)=N/O/C=N/O | 2.3 |
| CSc1cn[nH]c1N(C(=O)C/C=N/O)/C(S)=N\O/C=N\O | 2.9 |
| CSc1cn[nH]c1N(C(=O)C/C=N/O)/C(S)=N\O/C=N/O | 6.2 |

**C9H8ClFO (±0.2 kcal/mol)**

| isomer | ΔH relative to the lowest isomer listed (kcal/mol) |
| --- | --- |
| O/C(=C\F)Cc1ccc(Cl)cc1 | 0.0 |
| O/C(=C/F)Cc1ccc(Cl)cc1 | 3.2 |

**C6H9NO2 (±0.4 kcal/mol)**

| isomer | ΔH relative to the lowest isomer listed (kcal/mol) |
| --- | --- |
| CCC(=O)/C=C/C(N)=O | 0.0 |
| C=CC(=O)CNC(C)=O | 4.9 |
| CC(=O)NC=C=CCO | 33.4 |
| CC(C)C=C=C[N+](=O)[O-] | 99.3 |